# Computed proton affinities (isolated molecules, 298.15 K, from a machine-learned potential, ±1.8 kJ/mol)

## CCCN

ion formed: atom | proton affinity (kJ/mol)
CCC[NH3+]: N | 918

## CCCNC(C)=O

CCCNC(C)=[OH+]: O | 902

## CCCN[N+](=O)[O-]

CCC[NH2+][N+](=O)[O-]: N | 792

## CCCOC

CCC[OH+]C: O | 816

## CCCOC(C)=O

CCCOC(C)=[OH+]: O | 836
CCC[OH+]C(C)=O: O | 760

## CCCOc1ccccc1

CCC[OH+]c1ccccc1: O | 808

## CCCP(C)C

CCC[PH+](C)C: P | 967

## CCCS(C)(=O)=O

CCCS(C)(=O)=[OH+]: O | 816

## CCCc1ccc(OC)cc1

CCCc1ccc([OH+]C)cc1: O | 797